Conformers (computed, gas phase, atoms numbered as in the SMILES, hydrogens last, ±0.004 eV)

NCOCc1nnnn1C(F)(F)F:

| conformer | shape | ΔE (eV) |
| --- | --- | --- |
| 1 | H14-N1-C2-O3 56°; N1-C2-O3-C4 74°; C2-O3-C4-C5 -80°; O3-C4-C5-N6 122°; N8-N9-C10-F11 -87° | 0.000 |
| 2 | H14-N1-C2-O3 -54°; N1-C2-O3-C4 -58°; C2-O3-C4-C5 -60°; O3-C4-C5-N6 117°; N8-N9-C10-F11 -88° | 0.006 |
| 3 | H14-N1-C2-O3 60°; N1-C2-O3-C4 180°; C2-O3-C4-C5 -71°; O3-C4-C5-N6 125°; N8-N9-C10-F11 -91° | 0.008 |
| 4 | H14-N1-C2-O3 -61°; N1-C2-O3-C4 179°; C2-O3-C4-C5 -175°; O3-C4-C5-N6 -122°; N8-N9-C10-F11 -152° | 0.026 |

Nc1ccc([C@H]2N[C@H]2N)cc1:

| conformer | shape | ΔE (eV) |
| --- | --- | --- |
| 1 | H12-N1-C2-C3 -27°; C4-C5-C6-N7 -175°; N7-C8-N9-H19 -71° | 0.000 |
| 2 | H12-N1-C2-C3 27°; C4-C5-C6-N7 24°; N7-C8-N9-H19 124° | 0.139 |
| 3 | H12-N1-C2-C3 -157°; C4-C5-C6-N7 -155°; N7-C8-N9-H19 76° | 0.155 |

CCc1nc(C(=O)OC)cc(C(C)C)n1:

| conformer | shape | ΔE (eV) |
| --- | --- | --- |
| 1 | C1-C2-C3-N4 -89°; N4-C5-C6-O7 -179°; C5-C6-O8-C9 -180°; C10-C11-C12-C13 -120° | 0.000 |
| 2 | C1-C2-C3-N4 89°; N4-C5-C6-O7 179°; C5-C6-O8-C9 180°; C10-C11-C12-C13 62° | 0.030 |
| 3 | C1-C2-C3-N4 -89°; N4-C5-C6-O7 1°; C5-C6-O8-C9 180°; C10-C11-C12-C13 -118° | 0.052 |
| 4 | C1-C2-C3-N4 -116°; N4-C5-C6-O7 -7°; C5-C6-O8-C9 179°; C10-C11-C12-C13 -124° | 0.060 |